Computed bonds broken and formed (isolated molecules, 298.15 K, bond dissociation enthalpies in kcal/mol, machine-learned potential, ±0.5 kcal/mol):

CCN1CCN(CC)CC1 + OO -> CCN1CCN(CCO)CC1 + O: ΔH -59.9 kcal/mol
  broken: C-H in CCN1CCN(CC)CC1 101.1, O-O in OO 50.1
  formed: C-O in CCN1CCN(CCO)CC1 92.5, H-O in O 118.6

CC(C)(C)c1c[nH]c(F)n1 + F -> CF + CC(C)c1c[nH]c(F)n1: ΔH 16.8 kcal/mol
  broken: C-C in CC(C)(C)c1c[nH]c(F)n1 76.8, F-H in F 136.3
  formed: C-F in CF 110.3, C-H in CC(C)c1c[nH]c(F)n1 86.0

CC(O)c1ccncc1 + C -> CC + OCc1ccncc1: ΔH 7.2 kcal/mol
  broken: C-C in CC(O)c1ccncc1 75.3, C-H in C 104.7
  formed: C-C in CC 90.0, C-H in OCc1ccncc1 82.8

Fc1ccc(CCC2CC2)cc1 + OO -> OC1CC1 + OCCc1ccc(F)cc1: ΔH -49.0 kcal/mol
  broken: C-C in Fc1ccc(CCC2CC2)cc1 99.1, O-O in OO 50.1
  formed: C-O in OC1CC1 102.7, C-O in OCCc1ccc(F)cc1 95.5